Calculated geometry of CCOc1cccc(OC(=O)c2nnsn2)c1, C10H9N3O3S (isolated molecules, Å, at the energy minimum)

26
CCOc1cccc(OC(=O)c2nnsn2)c1 C10H9N3O3S
H 2.1675 2.9331 -1.9364
C -3.9234 0.6137 -0.3759
C 1.9315 -1.8166 1.2632
C 0.3762 -0.0198 -0.1922
C -0.3313 0.9412 -0.9038
C 3.0151 -2.5898 1.9707
N -4.3262 0.6431 -1.6833
O -2.1148 0.7312 1.1564
S -6.2515 0.4084 -0.2523
C 1.6640 2.1114 -1.4481
H 3.5539 -1.9431 2.6593
C 0.2765 2.0040 -1.5376
N -4.8583 0.4882 0.5467
H -0.1520 -0.8280 0.2850
C 2.4030 1.1808 -0.7410
H -0.3196 2.7160 -2.0874
O -1.7140 0.8151 -1.0763
C -2.4842 0.7247 0.0191
N -5.6106 0.5383 -1.7790
H 2.5750 -3.4101 2.5354
C 1.7588 0.1133 -0.1087
O 2.5600 -0.7466 0.5669
H 1.2077 -1.4119 1.9752
H 3.7221 -3.0008 1.2534
H 1.3972 -2.4518 0.5517
H 3.4773 1.2560 -0.6612

Rotational constants (GHz): 0.923, 0.183, 0.160